## Geometry, computed (gas phase, Å, at the energy minimum)

### O/N=C\c1cc(OCNB(O)O)c(/C=C/c2ccccn2)nn1, C13H14BN5O4

37
C13H14BN5O4
C 3.6723 -4.3702 -1.2538
H -1.8964 3.2505 -0.0109
N 0.3339 1.0743 -2.2427
H 2.2998 -4.3809 1.8273
C 2.2118 -2.5096 -0.8309
B -2.7377 0.2007 3.6551
H 3.8424 -5.7204 0.4211
H 0.5284 -0.8684 0.4820
H -0.8522 1.1608 3.8324
H -4.4613 -0.5186 3.1458
C -1.5435 4.1698 -2.5031
H 4.3385 -4.9209 -1.9023
H 1.7920 -0.9488 -2.2972
C 1.5728 -1.2749 -1.2884
O -3.8095 0.1008 2.8166
H -2.1702 4.7707 -1.8568
N -1.4049 4.6610 -3.6876
N -0.2057 2.1908 -2.7142
O -0.8528 0.9733 1.1311
O -0.6353 3.9823 -4.5805
H -1.9482 -0.4326 5.3505
H -1.1792 2.7434 2.1277
C -0.7003 1.4509 -0.1107
N 1.9491 -2.9382 0.4156
N -1.6956 1.1021 3.2909
C -1.2609 2.6087 -0.6008
H 3.2492 -2.8168 -2.6858
C 0.1171 0.6895 -0.9897
H -2.6546 1.8530 1.6426
C 0.7458 -0.5452 -0.5252
C 3.0684 -3.2004 -1.6915
C -0.9804 2.9470 -1.9321
H -0.2919 3.1690 -4.1383
C 2.5343 -4.0613 0.8196
C -1.6476 1.7615 2.0450
C 3.4007 -4.8153 0.0314
O -2.7281 -0.5376 4.8079

Rotational constants (GHz): 0.215, 0.154, 0.092

### C[Si](C)(C)COC(=N)CC(F)F, C7H15F2NOSi

27
C7H15F2NOSi
H -1.1302 -0.7269 -3.4897
H 2.2103 -1.2721 2.1796
H 0.9061 -2.4308 1.9211
H 1.0272 -1.3614 -2.4002
H -0.5409 0.9353 -3.6711
C 0.9046 -0.4556 -2.9882
C -0.6059 0.0796 3.3534
Si 0.0984 -0.0980 1.6330
H -1.3298 0.8941 3.3970
H 0.1851 2.3094 1.0781
F 1.7170 0.5007 -2.4613
H 1.2820 1.3911 0.0523
C -1.3502 -0.5613 0.5046
C -0.5144 0.0508 -3.0384
H -1.1080 -0.8337 3.6760
C 1.3366 -1.4939 1.5652
H -1.7432 -1.5417 0.7766
N -1.5324 1.4647 -1.2557
C -1.0404 0.3699 -1.6649
H 1.6834 -1.6501 0.5425
C 0.8974 1.4851 1.0682
O -0.9241 -0.7081 -0.8748
H -1.5263 2.1497 -2.0027
H 0.1820 0.2969 4.0757
H -2.1613 0.1645 0.5534
H 1.7344 1.7397 1.7210
F 1.3425 -0.6976 -4.2508

Rotational constants (GHz): 1.340, 0.433, 0.395

### NCBCc1cccs1, C6H10BNS

19
C6H10BNS
H -1.3196 -3.5129 0.9172
H -0.3328 1.5895 1.4521
H -2.1951 -2.7084 -1.4239
C -1.0729 -0.0466 0.2778
H -1.5517 2.0386 0.2295
H -1.9170 -0.1049 -1.7053
H 1.7802 -0.1044 1.3411
C -1.3198 -2.5062 0.5358
C -1.7717 -2.0607 -0.6722
C -1.6228 -0.6542 -0.8238
H 2.4620 2.0094 -0.5805
H 0.1548 1.6406 -1.7785
N 2.2285 0.7644 1.0805
C -0.6946 1.4040 0.4431
S -0.7243 -1.2169 1.4940
H 2.3054 0.3445 -1.0401
H 3.2209 0.6222 1.2100
C 1.9311 1.0833 -0.3175
B 0.4394 1.4186 -0.6393

Rotational constants (GHz): 2.410, 1.000, 0.864

### C=C[C@H]1CCN(C2CC2)C(=O)C1, C10H15NO

27
C10H15NO
C -1.1914 -0.9391 -0.9651
H 1.9910 2.7346 0.6868
H -1.0638 1.1942 -1.1948
H -3.2358 -0.2969 -1.4584
H 1.5443 -0.3854 -1.2053
H -0.5749 -1.8106 -1.2087
C 2.5853 2.0242 1.2425
H 2.7917 -0.1851 1.3465
C 2.0640 0.6181 1.3314
H -3.8686 -2.2240 -2.7967
H -2.0666 -0.0608 0.7919
C -0.0645 -0.4799 1.2971
C -2.5273 -1.1055 -1.6169
H 3.6530 2.1611 1.1708
N 0.8413 0.3214 0.6435
H -1.7023 -1.7661 0.9846
H 1.3708 1.3579 -1.0653
C -2.8866 -2.1563 -2.3518
H 2.6735 1.2772 3.3459
H -2.2044 -2.9788 -2.5230
H 1.0285 1.8551 2.8157
O 0.1011 -0.8360 2.4501
C -1.3352 -0.8385 0.5516
C 2.0067 1.5036 2.5292
C 0.8985 0.4095 -0.8131
C -0.4707 0.3123 -1.4521
H -0.3576 0.2940 -2.5365

Rotational constants (GHz): 2.288, 0.526, 0.452